Heats of reaction (calculated, isolated molecules, 298.15 K, ±0.8 kcal/mol)

reaction	ΔH (kcal/mol)	Gibbs energy of reaction (kcal/mol)	log10 K
CC(=O)OC1CCCCC1CO + ClCl (chlorine) ⇌ CC(=O)OC1CCCCC1(Cl)CO + Cl (hydrogen chloride)	-29.6	-29.4	21.5
CC(=O)OC1CCCCC1CO + O (water) ⇌ CC(=O)O (acetic acid) + OCC1CCCCC1O	5.4	3.4	-2.5
CC(=O)OC1CCCCC1F + C (methane) ⇌ CC (ethane) + O=COC1CCCCC1F	10.3	10.3	-7.6
CC(=O)OC1CCCCC1F + O (water) ⇌ CC(=O)O (acetic acid) + OC1CCCCC1F	2.0	0.9	-0.6
CC(=O)OC1CCCCC1OC(C)=O + C (methane) ⇌ CC (ethane) + CC(=O)OC1CCCCC1OC=O	10.7	9.4	-6.9
CC(=O)OC1CCCCC1OC(C)=O + O (water) ⇌ CC(=O)O (acetic acid) + CC(=O)OC1CCCCC1O	3.3	1.0	-0.7
CC(=O)OC1CCCCC1S(C)(=O)=O + ClCl (chlorine) ⇌ CS(=O)(=O)C1CCCCC1OC(=O)CCl + Cl (hydrogen chloride)	-23.4	-22.7	16.6
CC(=O)OC1CCCCC1S(C)(=O)=O + C (methane) ⇌ CC (ethane) + CS(=O)(=O)C1CCCCC1OC=O	11.1	9.8	-7.2